## Conformers, calculated (gas phase, atoms numbered as in the SMILES, hydrogens last, from a machine-learned potential, ±0.4 kJ/mol)

### OC[C@H]1CC[C@H]([C@](O)(NO)OC(F)(F)F)N[C@@H]1Cl

conformer: shape, energy above the lowest (kJ/mol)
- 1: H19-O1-C2-C3 -170°; O1-C2-C3-C4 -63°; C5-C6-C7-O8 -61°; C6-C7-O8-H28 -157°; C6-C7-N9-O10 161°; C2 on C3 equatorial; C7 on C6 equatorial; Cl18 on C17 equatorial; hydrogen bond O8-H···O10 2.02 Å; hydrogen bond N9-H···N16 2.27 Å, 0.00
- 2: H19-O1-C2-C3 -73°; O1-C2-C3-C4 60°; C5-C6-C7-O8 62°; C6-C7-O8-H28 -169°; C6-C7-N9-O10 179°; C2 on C3 equatorial; C7 on C6 equatorial; Cl18 on C17 equatorial; hydrogen bond O8-H···O10 2.17 Å, 8.36
- 3: H19-O1-C2-C3 173°; O1-C2-C3-C4 58°; C5-C6-C7-O8 -82°; C6-C7-O8-H28 -13°; C6-C7-N9-O10 63°; C2 on C3 equatorial; C7 on C6 equatorial; Cl18 on C17 equatorial; hydrogen bond O8-H···N16 1.95 Å; hydrogen bond N16-H···O10 2.16 Å, 19.59
- 4: H19-O1-C2-C3 171°; O1-C2-C3-C4 57°; C5-C6-C7-O8 -170°; C6-C7-O8-H28 29°; C6-C7-N9-O10 179°; C2 on C3 equatorial; C7 on C6 equatorial; Cl18 on C17 equatorial; hydrogen bond O8-H···N16 2.03 Å, 20.74
- 5: H19-O1-C2-C3 172°; O1-C2-C3-C4 57°; C5-C6-C7-O8 -174°; C6-C7-O8-H28 -176°; C6-C7-N9-O10 -57°; C2 on C3 equatorial; C7 on C6 equatorial; Cl18 on C17 equatorial, 24.08

### OC[C@H]1CC[C@H]([C@@](O)(NO)OC(F)(F)F)N[C@@H]1Cl

- 1: H19-O1-C2-C3 60°; O1-C2-C3-C4 155°; C5-C6-C7-O8 -71°; C6-C7-O8-H28 -27°; C6-C7-N9-O10 -83°; C2 on C3 equatorial; C7 on C6 equatorial; Cl18 on C17 equatorial; hydrogen bond O8-H···N16 2.08 Å; hydrogen bond O10-H···O8 2.13 Å, 0.00
- 2: H19-O1-C2-C3 -171°; O1-C2-C3-C4 -61°; C5-C6-C7-O8 -67°; C6-C7-O8-H28 -32°; C6-C7-N9-O10 36°; C2 on C3 equatorial; C7 on C6 equatorial; Cl18 on C17 equatorial; hydrogen bond O8-H···N16 2.07 Å, 0.81
- 3: H19-O1-C2-C3 173°; O1-C2-C3-C4 58°; C5-C6-C7-O8 -178°; C6-C7-O8-H28 160°; C6-C7-N9-O10 -64°; C2 on C3 equatorial; C7 on C6 equatorial; Cl18 on C17 equatorial; hydrogen bond O10-H···N16 1.96 Å, 0.95
- 4: H19-O1-C2-C3 61°; O1-C2-C3-C4 155°; C5-C6-C7-O8 -178°; C6-C7-O8-H28 159°; C6-C7-N9-O10 -64°; C2 on C3 equatorial; C7 on C6 equatorial; Cl18 on C17 equatorial; hydrogen bond O10-H···N16 1.97 Å, 1.79
- 5: H19-O1-C2-C3 -170°; O1-C2-C3-C4 -61°; C5-C6-C7-O8 -169°; C6-C7-O8-H28 165°; C6-C7-N9-O10 -161°; C2 on C3 equatorial; C7 on C6 equatorial; Cl18 on C17 equatorial; hydrogen bond O8-H···O10 2.07 Å, 5.45

### C=CO[C@H](/C=C/[C@@H]1CO1)OC

- 1: C1-C2-O3-C4 174°; C2-O3-C4-C5 62°; O3-C4-C5-C6 -132°; C5-C6-C7-C8 70°; O3-C4-O10-C11 -62°, 0.00
- 2: C1-C2-O3-C4 -9°; C2-O3-C4-C5 -165°; O3-C4-C5-C6 7°; C5-C6-C7-C8 71°; O3-C4-O10-C11 59°, 0.18
- 3: C1-C2-O3-C4 -8°; C2-O3-C4-C5 -166°; O3-C4-C5-C6 -145°; C5-C6-C7-C8 -151°; O3-C4-O10-C11 47°, 0.79
- 4: C1-C2-O3-C4 15°; C2-O3-C4-C5 -90°; O3-C4-C5-C6 4°; C5-C6-C7-C8 70°; O3-C4-O10-C11 -68°, 3.35
- 5: C1-C2-O3-C4 169°; C2-O3-C4-C5 -91°; O3-C4-C5-C6 4°; C5-C6-C7-C8 70°; O3-C4-O10-C11 -67°, 6.16

### C=CO[C@H](/C=C\[C@@H]1CO1)OC

- 1: C1-C2-O3-C4 -176°; C2-O3-C4-C5 59°; O3-C4-C5-C6 46°; C5-C6-C7-C8 -142°; O3-C4-O10-C11 -62°, 0.00
- 2: C1-C2-O3-C4 -8°; C2-O3-C4-C5 -166°; O3-C4-C5-C6 -174°; C5-C6-C7-C8 -152°; O3-C4-O10-C11 61°, 1.62
- 3: C1-C2-O3-C4 177°; C2-O3-C4-C5 63°; O3-C4-C5-C6 -136°; C5-C6-C7-C8 -148°; O3-C4-O10-C11 -62°, 4.92
- 4: C1-C2-O3-C4 1°; C2-O3-C4-C5 -89°; O3-C4-C5-C6 119°; C5-C6-C7-C8 86°; O3-C4-O10-C11 -70°, 5.29
- 5: C1-C2-O3-C4 165°; C2-O3-C4-C5 -88°; O3-C4-C5-C6 101°; C5-C6-C7-C8 81°; O3-C4-O10-C11 -68°, 8.81